## Calculated enthalpies of isomers of C2H4O2 (gas phase, 298.15 K, machine-learned potential, ±0.14 kcal/mol)

isomer: ΔH relative to the lowest isomer listed (kcal/mol)
- O/C=C\O: 0.0
- O/C=C/O: 4.5